Computed positions (pm) and forces (nN, ±0.014), distorted molecules. Atoms in the order of the SMILES, hydrogens last

**CC(C)(C)c1ccc(S)[nH]1**

Energy above the relaxed shape: 597 zJ

atom	x (pm)	y (pm)	z (pm)	Fx (nN)	Fy (nN)	Fz (nN)
C1	-39.8	163.2	117.9	-0.591	-2.392	-0.857
C2	-62.6	18.0	78.0	-6.985	-3.376	2.334
C3	-37.7	-88.4	199.2	-1.175	6.840	1.662
C4	-225.2	0.4	26.3	3.534	-4.412	3.735
C5	-0.4	-26.7	-40.3	10.532	-3.366	-5.835
C6	42.5	-166.4	-90.4	0.883	17.309	-1.123
C7	131.4	-137.4	-191.2	1.601	-8.720	-6.492
C8	153.7	-8.6	-216.5	2.033	6.377	1.835
S9	277.6	77.0	-324.1	0.402	-1.838	4.498
N10	88.9	62.2	-111.8	-2.036	0.485	0.581
H11	62.0	173.9	147.0	1.207	0.588	1.007
H12	-110.4	183.8	195.0	-0.233	0.740	1.291
H13	-59.3	229.7	36.0	-0.300	0.520	-0.767
H14	62.2	-57.5	239.4	-0.654	-2.358	-0.892
H15	-71.7	-188.5	185.3	1.311	-1.233	-1.172
H16	-103.5	-57.8	286.1	0.539	0.143	-1.392
H17	-230.9	70.2	-54.1	-1.049	-0.148	-1.304
H18	-244.6	-119.4	9.5	0.764	5.296	-0.313
H19	-282.6	27.9	113.4	-0.963	0.479	0.043
H20	0.8	-238.9	-47.4	-4.450	-10.052	4.175
H21	167.1	-218.6	-271.6	-0.924	2.921	3.417
H22	385.8	69.5	-225.3	-2.648	0.223	-2.656
H23	106.5	164.3	-82.1	-0.798	-4.026	-1.775

Bond to hydrogen, length, relaxed length, force on H away from its neighbour:
C1–H11 106.4 109.0 1.489
C1–H12 106.6 108.9 1.232
C1–H13 107.3 109.1 0.962
C3–H14 112.0 109.0 -1.554
C3–H15 106.6 108.9 0.892
C3–H16 113.2 109.0 -1.343
C4–H17 106.6 109.0 0.942
C4–H18 122.5 109.0 -5.257
C4–H19 107.9 109.1 0.669
C6–H20 94.0 107.7 11.631
C7–H21 119.7 107.5 -4.552
S9–H22 146.7 134.0 -3.753
N10–H23 107.8 100.2 -4.433

**CC(=O)N[C@@H]1CC[C@@H]1[S@](C)=O**

Energy above the relaxed shape: 78 zJ

atom	x (pm)	y (pm)	z (pm)	Fx (nN)	Fy (nN)	Fz (nN)
C1	-29.9	-343.7	-129.8	0.002	-0.002	0.011
C2	64.0	-239.8	-73.8	0.062	0.024	-0.029
O3	184.3	-243.5	-93.1	-0.124	0.003	0.031
N4	4.8	-144.0	3.1	-0.037	-0.030	0.016
C5	79.4	-37.0	62.3	0.258	0.195	0.020
C6	31.2	15.8	198.6	-0.012	-0.020	0.044
C7	51.3	160.4	148.3	0.198	-0.023	0.027
C8	64.1	107.1	3.8	-1.043	-0.357	0.377
S9	-94.1	114.9	-88.8	11.046	3.923	-9.037
C10	-91.3	296.8	-108.8	-0.711	-0.669	0.527
O11	-198.3	77.5	-7.7	-9.343	-2.893	8.023
H12	-26.3	-431.8	-65.9	0.003	-0.006	-0.001
H13	-132.7	-308.6	-135.0	-0.009	-0.004	-0.004
H14	4.6	-372.0	-228.7	-0.003	-0.004	-0.018
H15	-95.7	-138.4	7.1	0.075	-0.156	0.000
H16	184.0	-66.5	61.9	-0.012	-0.051	0.046
H17	88.3	-15.8	285.5	-0.034	-0.010	0.014
H18	-74.4	-5.6	213.5	0.006	-0.018	0.040
H19	144.2	205.8	182.0	-0.012	0.024	0.084
H20	-31.3	228.6	167.6	0.033	0.029	0.010
H21	146.1	143.6	-58.1	-0.384	0.041	-0.234
H22	-95.3	340.5	-9.3	0.004	0.266	-0.013
H23	-4.2	331.7	-164.0	0.044	-0.414	0.050
H24	-182.1	320.8	-163.6	-0.005	0.151	0.018

Bond to hydrogen, length, relaxed length, force on H away from its neighbour:
C1–H12 108.9 108.9 0.004
C1–H13 108.8 108.8 0.007
C1–H14 108.5 108.5 0.016
N4–H15 100.7 100.7 -0.083
C5–H16 108.7 108.7 0.002
C6–H17 108.7 108.7 -0.004
C6–H18 108.8 108.8 0.003
C7–H19 108.8 108.8 0.026
C7–H20 108.8 108.8 -0.005
C8–H21 109.0 109.0 -0.142
C10–H22 108.7 108.7 0.095
C10–H23 108.9 108.9 -0.123
C10–H24 108.7 108.7 0.028

**FC(F)c1cc(C(F)F)on1**

Energy above the relaxed shape: 569 zJ

atom	x (pm)	y (pm)	z (pm)	Fx (nN)	Fy (nN)	Fz (nN)
F1	-240.6	-163.7	148.2	1.456	0.156	-6.067
C2	-222.3	-132.7	3.7	-1.023	2.491	3.985
F3	-310.7	-22.3	-8.6	1.483	-3.912	-0.957
C4	-89.4	-81.1	-28.7	-3.701	10.902	13.266
C5	-19.5	38.7	33.6	-11.159	1.103	9.023
C6	93.1	53.4	-14.7	8.238	-5.743	-10.323
C7	211.4	131.8	-12.1	5.287	2.074	6.413
F8	324.9	57.7	61.4	-4.006	1.909	-4.280
F9	181.5	221.9	88.0	0.525	0.965	-1.515
O10	103.2	-56.8	-124.4	-1.967	3.211	3.292
N11	-17.1	-116.3	-113.5	8.730	-9.416	-13.523
H12	-220.4	-218.4	-66.1	-3.309	-0.105	1.110
H13	-53.2	103.6	120.3	0.104	-1.750	-2.096
H14	252.4	186.4	-102.3	-0.660	-1.884	1.675

Bond to hydrogen, length, relaxed length, force on H away from its neighbour:
C2–H12 110.5 108.7 -0.676
C5–H13 113.4 107.3 -2.634
C7–H14 113.1 108.9 -2.484